# Conformers (calculated, gas phase, atoms numbered as in the SMILES, hydrogens last, ±0.4 kJ/mol)

## O=C(O)c1ccc(C(=O)O)[nH]1

conformer	shape	ΔE (kJ/mol)
1	O1-C2-O3-H12 0°; O1-C2-C4-C5 -179°; C6-C7-C8-O9 -180°; C7-C8-O10-H15 -180°	0.0
2	O1-C2-O3-H12 0°; O1-C2-C4-C5 180°; C6-C7-C8-O9 0°; C7-C8-O10-H15 180°	3.6
3	O1-C2-O3-H12 0°; O1-C2-C4-C5 0°; C6-C7-C8-O9 -1°; C7-C8-O10-H15 180°	8.1
4	O1-C2-O3-H12 0°; O1-C2-C4-C5 -180°; C6-C7-C8-O9 180°; C7-C8-O10-H15 0°	20.1
5	O1-C2-O3-H12 0°; O1-C2-C4-C5 0°; C6-C7-C8-O9 180°; C7-C8-O10-H15 0°	23.2

## O=C(O)c1ccc(O)[nH]1

conformer	shape	ΔE (kJ/mol)
1	O1-C2-O3-H10 0°; O1-C2-C4-C5 180°; C6-C7-O8-H13 0°	0.0
2	O1-C2-O3-H10 0°; O1-C2-C4-C5 0°; C6-C7-O8-H13 1°	5.3
3	O1-C2-O3-H10 0°; O1-C2-C4-C5 179°; C6-C7-O8-H13 -180°	10.6
4	O1-C2-O3-H10 0°; O1-C2-C4-C5 0°; C6-C7-O8-H13 179°	17.3
5	O1-C2-O3-H10 180°; O1-C2-C4-C5 180°; C6-C7-O8-H13 -178°	28.4

## OCc1ccc(C(F)(F)F)[nH]1

conformer	shape	ΔE (kJ/mol)
1	H12-O1-C2-C3 -60°; O1-C2-C3-C4 131°; C5-C6-C7-F8 54°	0.0
2	H12-O1-C2-C3 178°; O1-C2-C3-C4 177°; C5-C6-C7-F8 -21°	2.7
3	H12-O1-C2-C3 -45°; O1-C2-C3-C4 -54°; C5-C6-C7-F8 -59°	9.1